Conformers (computed, isolated molecules, atoms numbered as in the SMILES, hydrogens last, ±0.4 kJ/mol)

Nc1cc(S[C@@H]2CCSC2)ccc1OC(F)(F)F:

| conformer | shape | ΔE (kJ/mol) |
| --- | --- | --- |
| 1 | H19-N1-C2-C3 -162°; C3-C4-S5-C6 -124°; C4-S5-C6-C7 -180°; C12-C13-O14-C15 80°; C13-O14-C15-F16 177° | 0.0 |
| 2 | H19-N1-C2-C3 -161°; C3-C4-S5-C6 -89°; C4-S5-C6-C7 61°; C12-C13-O14-C15 80°; C13-O14-C15-F16 178° | 0.8 |
| 3 | H19-N1-C2-C3 162°; C3-C4-S5-C6 117°; C4-S5-C6-C7 -64°; C12-C13-O14-C15 -81°; C13-O14-C15-F16 63° | 0.9 |
| 4 | H19-N1-C2-C3 -27°; C3-C4-S5-C6 -110°; C4-S5-C6-C7 179°; C12-C13-O14-C15 -16°; C13-O14-C15-F16 -173° | 2.4 |
| 5 | H19-N1-C2-C3 159°; C3-C4-S5-C6 71°; C4-S5-C6-C7 -179°; C12-C13-O14-C15 10°; C13-O14-C15-F16 56° | 2.4 |

CP(C)N[C@@H]1CNC[C@@H](N)[C@@H]1N(N)CO:

| conformer | shape | ΔE (kJ/mol) |
| --- | --- | --- |
| 1 | C1-P2-N4-C5 83°; P2-N4-C5-C6 -72°; C8-C9-N10-H30 -74°; C9-C11-N12-N13 162°; C11-N12-N13-H33 150°; N4 on C5 axial; N10 on C9 equatorial; N12 on C11 equatorial; hydrogen bond O15-H···N10 1.96 Å | 0.0 |
| 2 | C1-P2-N4-C5 -156°; P2-N4-C5-C6 -108°; C8-C9-N10-H30 -47°; C9-C11-N12-N13 96°; C11-N12-N13-H33 137°; N4 on C5 axial; N10 on C9 equatorial; N12 on C11 equatorial; hydrogen bond N13-H···O15 2.22 Å; hydrogen bond O15-H···N10 1.90 Å | 3.9 |
| 3 | C1-P2-N4-C5 39°; P2-N4-C5-C6 -103°; C8-C9-N10-H30 -47°; C9-C11-N12-N13 95°; C11-N12-N13-H33 137°; N4 on C5 axial; N10 on C9 equatorial; N12 on C11 equatorial; hydrogen bond N13-H···O15 2.22 Å; hydrogen bond O15-H···N10 1.89 Å | 9.4 |
| 4 | C1-P2-N4-C5 -173°; P2-N4-C5-C6 -50°; C8-C9-N10-H30 169°; C9-C11-N12-N13 -47°; C11-N12-N13-H33 145°; N4 on C5 axial; N10 on C9 equatorial; N12 on C11 equatorial | 18.9 |
| 5 | C1-P2-N4-C5 139°; P2-N4-C5-C6 -152°; C8-C9-N10-H30 76°; C9-C11-N12-N13 174°; C11-N12-N13-H33 85°; N4 on C5 axial; N10 on C9 equatorial; N12 on C11 equatorial; hydrogen bond N10-H···O15 2.02 Å | 24.4 |

CP(C)N[C@@H]1CNC[C@@H](N)[C@H]1N(N)CO:

| conformer | shape | ΔE (kJ/mol) |
| --- | --- | --- |
| 1 | C1-P2-N4-C5 -159°; P2-N4-C5-C6 -87°; C8-C9-N10-H30 -173°; C9-C11-N12-N13 88°; C11-N12-N13-H33 99°; N4 on C5 equatorial; N10 on C9 axial; N12 on C11 equatorial | 0.0 |
| 2 | C1-P2-N4-C5 -159°; P2-N4-C5-C6 -80°; C8-C9-N10-H30 176°; C9-C11-N12-N13 94°; C11-N12-N13-H33 -160°; N4 on C5 equatorial; N10 on C9 axial; N12 on C11 equatorial | 15.4 |
| 3 | C1-P2-N4-C5 -168°; P2-N4-C5-C6 -127°; C8-C9-N10-H30 148°; C9-C11-N12-N13 -166°; C11-N12-N13-H33 88°; N4 on C5 equatorial; N10 on C9 axial; N12 on C11 equatorial; hydrogen bond N10-H···O15 2.11 Å | 17.7 |
| 4 | C1-P2-N4-C5 -98°; P2-N4-C5-C6 -85°; C8-C9-N10-H30 72°; C9-C11-N12-N13 -159°; C11-N12-N13-H33 -164°; N4 on C5 equatorial; N10 on C9 axial; N12 on C11 equatorial; hydrogen bond O15-H···N10 1.79 Å | 21.1 |
| 5 | C1-P2-N4-C5 58°; P2-N4-C5-C6 77°; C8-C9-N10-H30 -38°; C9-C11-N12-N13 83°; C11-N12-N13-H33 -107°; N4 on C5 equatorial; N10 on C9 axial; N12 on C11 equatorial; hydrogen bond N13-H···O15 2.27 Å; hydrogen bond O15-H···N10 1.93 Å | 21.9 |

C=C[C@@H]1CCC[C@@H](/N=N/[C@@H]2CCC[C@@H]3CCN[C@@H]3C2)C1:

| conformer | shape | ΔE (kJ/mol) |
| --- | --- | --- |
| 1 | C1-C2-C3-C4 -118°; C6-C7-N8-N9 -120°; N8-N9-C10-C11 -127°; C2 on C3 equatorial; N8 on C7 axial | 0.0 |
| 2 | C1-C2-C3-C4 -118°; C6-C7-N8-N9 -130°; N8-N9-C10-C11 -132°; C2 on C3 equatorial; N8 on C7 axial | 0.2 |
| 3 | C1-C2-C3-C4 2°; C6-C7-N8-N9 135°; N8-N9-C10-C11 -132°; C2 on C3 equatorial; N8 on C7 axial | 3.6 |
| 4 | C1-C2-C3-C4 125°; C6-C7-N8-N9 138°; N8-N9-C10-C11 -122°; C2 on C3 equatorial; N8 on C7 axial | 4.1 |

CO/C(CS(C)(=O)=O)=N/CSC:

| conformer | shape | ΔE (kJ/mol) |
| --- | --- | --- |
| 1 | C1-O2-C3-C4 -179°; O2-C3-C4-S5 90°; C3-C4-S5-C6 -62°; C3-N9-C10-S11 -80°; N9-C10-S11-C12 -62° | 0.0 |
| 2 | C1-O2-C3-C4 -180°; O2-C3-C4-S5 -89°; C3-C4-S5-C6 60°; C3-N9-C10-S11 82°; N9-C10-S11-C12 -180° | 4.7 |
| 3 | C1-O2-C3-C4 -179°; O2-C3-C4-S5 87°; C3-C4-S5-C6 -64°; C3-N9-C10-S11 145°; N9-C10-S11-C12 -66° | 5.7 |
| 4 | C1-O2-C3-C4 177°; O2-C3-C4-S5 -91°; C3-C4-S5-C6 178°; C3-N9-C10-S11 79°; N9-C10-S11-C12 60° | 7.2 |
| 5 | C1-O2-C3-C4 180°; O2-C3-C4-S5 -88°; C3-C4-S5-C6 64°; C3-N9-C10-S11 -177°; N9-C10-S11-C12 65° | 7.7 |